Computed bond dissociation enthalpies (isolated molecules, 298.15 K, ±1.9 kJ/mol):

C#Cc1cc2cccc(Cc3ccccc3)c2[nH]1

{"bond": "C-H", "radicals_formed": "C#Cc1cc2cccc([CH]c3ccccc3)c2[nH]1 + [H]", "bond_dissociation_enthalpy_kj_per_mol": 350.9}
{"bond": "C-C", "radicals_formed": "C#Cc1cc2cccc([CH2])c2[nH]1 + [c]1ccccc1", "bond_dissociation_enthalpy_kj_per_mol": 382.5}
{"bond": "N-H", "radicals_formed": "C#CC1=Cc2cccc(Cc3ccccc3)c2[N]1 + [H]", "bond_dissociation_enthalpy_kj_per_mol": 390.9}
{"bond": "C-C", "radicals_formed": "C#Cc1cc2ccc[c]c2[nH]1 + [CH2]c1ccccc1", "bond_dissociation_enthalpy_kj_per_mol": 393.6}
{"bond": "C-H", "radicals_formed": "C#Cc1cc2cccc(Cc3[c]cccc3)c2[nH]1 + [H]", "bond_dissociation_enthalpy_kj_per_mol": 470.9}
{"bond": "C-H", "radicals_formed": "C#Cc1cc2cccc(Cc3c[c]ccc3)c2[nH]1 + [H]", "bond_dissociation_enthalpy_kj_per_mol": 471.0}
{"bond": "C-H", "radicals_formed": "C#Cc1cc2cc[c]c(Cc3ccccc3)c2[nH]1 + [H]", "bond_dissociation_enthalpy_kj_per_mol": 472.7}
{"bond": "C-H", "radicals_formed": "C#Cc1cc2cccc(Cc3cc[c]cc3)c2[nH]1 + [H]", "bond_dissociation_enthalpy_kj_per_mol": 472.8}
{"bond": "C-H", "radicals_formed": "C#Cc1cc2c[c]cc(Cc3ccccc3)c2[nH]1 + [H]", "bond_dissociation_enthalpy_kj_per_mol": 473.0}
{"bond": "C-H", "radicals_formed": "C#Cc1cc2[c]ccc(Cc3ccccc3)c2[nH]1 + [H]", "bond_dissociation_enthalpy_kj_per_mol": 474.5}
{"bond": "C-H", "radicals_formed": "C#Cc1[c]c2cccc(Cc3ccccc3)c2[nH]1 + [H]", "bond_dissociation_enthalpy_kj_per_mol": 503.9}
{"bond": "C-H", "radicals_formed": "[C]#Cc1cc2cccc(Cc3ccccc3)c2[nH]1 + [H]", "bond_dissociation_enthalpy_kj_per_mol": 513.7}
{"bond": "C-C", "radicals_formed": "[C]#C + [c]1cc2cccc(Cc3ccccc3)c2[nH]1", "bond_dissociation_enthalpy_kj_per_mol": 614.7}

CNC(=O)OCCO

{"bond": "C-C", "radicals_formed": "[CH2]OC(=O)NC + [CH2]O", "bond_dissociation_enthalpy_kj_per_mol": 367.9}
{"bond": "C-O", "radicals_formed": "CNC([O])=O + [CH2]CO", "bond_dissociation_enthalpy_kj_per_mol": 381.4}
{"bond": "C-H", "radicals_formed": "CNC(=O)OC[CH]O + [H]", "bond_dissociation_enthalpy_kj_per_mol": 381.5}
{"bond": "C-H", "radicals_formed": "[CH2]NC(=O)OCCO + [H]", "bond_dissociation_enthalpy_kj_per_mol": 394.9}
{"bond": "C-N", "radicals_formed": "[CH3] + [NH]C(=O)OCCO", "bond_dissociation_enthalpy_kj_per_mol": 402.2}
{"bond": "C-O", "radicals_formed": "[CH2]COC(=O)NC + [OH]", "bond_dissociation_enthalpy_kj_per_mol": 404.7}
{"bond": "C-H", "radicals_formed": "CNC(=O)O[CH]CO + [H]", "bond_dissociation_enthalpy_kj_per_mol": 417.0}
{"bond": "C-O", "radicals_formed": "CN[C]=O + [O]CCO", "bond_dissociation_enthalpy_kj_per_mol": 418.6}
{"bond": "C-N", "radicals_formed": "C[NH] + O=[C]OCCO", "bond_dissociation_enthalpy_kj_per_mol": 429.3}
{"bond": "O-H", "radicals_formed": "CNC(=O)OCC[O] + [H]", "bond_dissociation_enthalpy_kj_per_mol": 448.6}
{"bond": "N-H", "radicals_formed": "C[N]C(=O)OCCO + [H]", "bond_dissociation_enthalpy_kj_per_mol": 455.2}

NC(=O)C1CNC1=O

{"bond": "C-C", "radicals_formed": "N[C]=O + O=C1[CH]CN1", "bond_dissociation_enthalpy_kj_per_mol": 377.2}
{"bond": "C-H", "radicals_formed": "NC(=O)[C]1CNC1=O + [H]", "bond_dissociation_enthalpy_kj_per_mol": 404.3}
{"bond": "C-H", "radicals_formed": "NC(=O)C1[CH]NC1=O + [H]", "bond_dissociation_enthalpy_kj_per_mol": 417.8}
{"bond": "C-N", "radicals_formed": "[NH2] + O=[C]C1CNC1=O", "bond_dissociation_enthalpy_kj_per_mol": 432.0}
{"bond": "N-H", "radicals_formed": "NC(=O)C1C[N]C1=O + [H]", "bond_dissociation_enthalpy_kj_per_mol": 457.4}
{"bond": "N-H", "radicals_formed": "[NH]C(=O)C1CNC1=O + [H]", "bond_dissociation_enthalpy_kj_per_mol": 482.4}